## Vibrations (calculated, isolated molecules, harmonic)

### C=Cc1ccc2c(C=C)c[nH]c2c1, C12H11N

Harmonic vibrations (cm^-1): 34, 44, 111, 151, 213, 232, 245, 317, 360, 385, 402, 428, 489, 550, 556, 596, 629, 646, 692, 711, 770, 776, 812, 816, 827, 873, 896, 917, 952, 961, 1014, 1016, 1016, 1043, 1111, 1117, 1181, 1188, 1253, 1277, 1323, 1331, 1334, 1366, 1377, 1435, 1460, 1464, 1496, 1536, 1576, 1604, 1672, 1680, 1689, 3143, 3146, 3159, 3171, 3173, 3194, 3221, 3247, 3253, 3262, 3693
Zero-point energy: 122.4 kcal/mol
Entropy at 298.15 K (vibrations below 60 cm^-1 counted as 60): 436.6 J/(mol K)
Rotational constants (GHz): 1.843, 0.502, 0.394

### CC(=O)N[C@]1(C)Cc2c(cccc2C(N)=O)S1, C12H14N2O2S

Harmonic vibrations (cm^-1): 40, 47, 71, 71, 108, 123, 164, 172, 212, 235, 261, 262, 296, 322, 354, 379, 384, 400, 452, 459, 498, 506, 518, 527, 573, 582, 632, 644, 653, 669, 696, 730, 775, 818, 829, 849, 873, 930, 952, 972, 995, 1000, 1044, 1060, 1080, 1109, 1114, 1137, 1157, 1174, 1207, 1222, 1226, 1262, 1307, 1319, 1344, 1392, 1407, 1415, 1458, 1476, 1478, 1492, 1498, 1500, 1504, 1538, 1620, 1634, 1649, 1721, 1744, 3034, 3043, 3056, 3123, 3134, 3138, 3161, 3188, 3202, 3207, 3215, 3528, 3625, 3692
Zero-point energy: 155.3 kcal/mol
Entropy at 298.15 K (vibrations below 60 cm^-1 counted as 60): 532.7 J/(mol K)
Rotational constants (GHz): 0.553, 0.400, 0.303

### NNc1cc(CNO)c(O)cc1/C=C/c1c[nH]nn1, C11H14N6O2

Harmonic vibrations (cm^-1): 33, 35, 46, 56, 77, 92, 111, 125, 154, 192, 207, 248, 272, 276, 297, 328, 361, 367, 388, 421, 440, 476, 489, 518, 566, 569, 615, 643, 669, 684, 720, 736, 743, 748, 765, 792, 808, 861, 868, 886, 889, 905, 955, 982, 989, 1015, 1038, 1053, 1058, 1072, 1122, 1129, 1177, 1192, 1222, 1252, 1262, 1272, 1277, 1311, 1323, 1335, 1340, 1342, 1351, 1373, 1394, 1416, 1472, 1478, 1498, 1506, 1517, 1549, 1580, 1629, 1681, 1691, 1703, 3017, 3069, 3152, 3170, 3185, 3194, 3288, 3444, 3509, 3559, 3574, 3615, 3673, 3823
Zero-point energy: 164.8 kcal/mol
Entropy at 298.15 K (vibrations below 60 cm^-1 counted as 60): 570.5 J/(mol K)
Rotational constants (GHz): 0.736, 0.156, 0.134